# Proton affinities (calculated, gas phase, 298.15 K, from a machine-learned potential, ±0.02 eV)

## CC(=O)NCNCC#N

ion formed	atom	proton affinity (eV)
CC(=O)NC[NH2+]CC#N	N	9.211
CC(=[OH+])NCNCC#N	O	9.209
CC(=O)NCNCC#[NH+]	N	8.539

## CC(C)(C)C1CCCC(C(C)(C)C)N1

ion formed	atom	proton affinity (eV)
CC(C)(C)C1CCCC(C(C)(C)C)[NH2+]1	N	10.293

## O=C=Cc1ccncc1

ion formed	atom	proton affinity (eV)
O=C=Cc1cc[nH+]cc1	N	9.907
[OH+]=C=Cc1ccncc1	O	6.748

## C=CC(OCC=CC1CO1)Oc1ccccc1

ion formed	atom	proton affinity (eV)
C=CC(Oc1ccccc1)[OH+]CC=CC1CO1	O	9.346
C=CC(OCC=CC1CO1)[OH+]c1ccccc1	O	9.177

## CC(=O)Oc1cc2ccccc2[nH]1

ion formed	atom	proton affinity (eV)
CC(=[OH+])Oc1cc2ccccc2[nH]1	O	8.518

## C[Si](C)(C)C[Si](C)(CC=O)c1cccc(O)c1

ion formed	atom	proton affinity (eV)
C[Si](C)(C)C[Si](C)(CC=[OH+])c1cccc(O)c1	O	9.208
C[Si](C)(C)C[Si](C)(CC=O)c1cccc([OH2+])c1	O	8.179